A relaxed molecule, calculated positions (Å). Atoms in no particular order

atom x y z
O1 0.658 0.697 1.922
C2 -1.585 -0.611 -0.642
H3 -2.969 -1.858 -1.726
C4 0.110 0.760 0.611
H5 0.890 1.242 -1.322
C6 1.791 2.589 0.109
H7 0.197 -3.904 0.293
H8 2.135 2.564 1.141
C9 0.195 -1.758 0.490
H10 1.074 -1.731 1.119
C11 -0.444 -0.566 0.155
N12 -0.073 4.415 -0.119
H13 2.635 2.864 -0.523
C14 -0.293 -2.977 0.034
C15 -2.083 -1.822 -1.110
H16 -2.096 0.309 -0.901
Cl17 -2.042 -4.510 -1.336
C18 0.767 3.628 -0.012
C19 1.244 1.218 -0.293
C20 -1.428 -2.996 -0.766
H21 2.050 0.486 -0.232
H22 -0.044 0.456 2.531
H23 -0.691 1.506 0.576

Bonds of each atom but hydrogen, with their lengths:
O1: C4 1.422, H22 0.960
C2: C11 1.393, C15 1.391, H16 1.084
C4: O1 1.422, C11 1.508, C19 1.521, H23 1.095
C6: H8 1.088, H13 1.090, C18 1.464, C19 1.530
C9: H10 1.081, C11 1.393, C14 1.390
C11: C2 1.393, C4 1.508, C9 1.393
N12: C18 1.156
C14: H7 1.080, C9 1.390, C20 1.389
C15: C2 1.391, H3 1.080, C20 1.388
Cl17: C20 1.730
C18: C6 1.464, N12 1.156
C19: C4 1.521, H5 1.088, C6 1.530, H21 1.090
C20: C14 1.389, C15 1.388, Cl17 1.730

Triple bond: N12#C18
Aromatic bonds: C2:C11, C2:C15, C9:C11, C9:C14, C14:C20, C15:C20

SMILES: N#CCC[C@H](O)c1ccc(Cl)cc1

Atoms in the order of the SMILES: N12, C18, C6, C19, C4, O1, C11, C2, C15, C20, Cl17, C14, C9